**Computed conformers (isolated molecules, atoms numbered as in the SMILES, hydrogens last, machine-learned potential, ±0.4 kJ/mol)**

C[C@H]1C[C@H]2OCC[C@@H]2N[C@H]1Cc1cccc2c[nH]cc12

conformer	shape	energy above the lowest (kJ/mol)
1	N9-C10-C11-C12 -51°; C10-C11-C12-C13 105°; C1 on C2 equatorial; O5 on C4 equatorial; C7 on C8 equatorial; C11 on C10 axial	0.0
2	N9-C10-C11-C12 -49°; C10-C11-C12-C13 109°; C1 on C2 equatorial; O5 on C4 equatorial; C7 on C8 equatorial; C11 on C10 axial	0.0
3	N9-C10-C11-C12 -46°; C10-C11-C12-C13 110°; C1 on C2 equatorial; O5 on C4 equatorial; C7 on C8 equatorial; C11 on C10 axial	0.2
4	N9-C10-C11-C12 -126°; C10-C11-C12-C13 -117°; C1 on C2 equatorial; O5 on C4 equatorial; C7 on C8 equatorial; C11 on C10 axial	9.9
5	N9-C10-C11-C12 -63°; C10-C11-C12-C13 101°; C1 on C2 equatorial; O5 on C4 equatorial; C7 on C8 equatorial; C11 on C10 axial	14.0

C[C@H]1C[C@H]2OCC[C@@H]2N[C@@H]1Cc1cccc2c[nH]cc12

conformer	shape	energy above the lowest (kJ/mol)
1	N9-C10-C11-C12 61°; C10-C11-C12-C13 -103°; C1 on C2 equatorial; O5 on C4 equatorial; C7 on C8 equatorial; C11 on C10 equatorial	0.0
2	N9-C10-C11-C12 58°; C10-C11-C12-C13 -105°; C1 on C2 equatorial; O5 on C4 equatorial; C7 on C8 equatorial; C11 on C10 equatorial	0.0
3	N9-C10-C11-C12 62°; C10-C11-C12-C13 87°; C1 on C2 equatorial; O5 on C4 equatorial; C7 on C8 equatorial; C11 on C10 equatorial	2.0
4	N9-C10-C11-C12 -66°; C10-C11-C12-C13 -95°; C1 on C2 equatorial; O5 on C4 equatorial; C7 on C8 equatorial; C11 on C10 equatorial	5.7
5	N9-C10-C11-C12 59°; C10-C11-C12-C13 35°; C1 on C2 equatorial; O5 on C4 equatorial; C7 on C8 equatorial; C11 on C10 equatorial	8.0

C[C@H]1C[C@@H]2OCC[C@H]2N[C@H]1Cc1cccc2c[nH]cc12

conformer	shape	energy above the lowest (kJ/mol)
1	N9-C10-C11-C12 -67°; C10-C11-C12-C13 102°; C1 on C2 axial; O5 on C4 equatorial; C7 on C8 equatorial; C11 on C10 equatorial	0.0
2	N9-C10-C11-C12 -66°; C10-C11-C12-C13 -87°; C1 on C2 axial; O5 on C4 equatorial; C7 on C8 equatorial; C11 on C10 equatorial	1.4
3	N9-C10-C11-C12 -173°; C10-C11-C12-C13 -110°; C1 on C2 axial; O5 on C4 equatorial; C7 on C8 equatorial; C11 on C10 equatorial	5.9
4	N9-C10-C11-C12 -170°; C10-C11-C12-C13 -111°; C1 on C2 axial; O5 on C4 equatorial; C7 on C8 equatorial; C11 on C10 equatorial	8.6
5	N9-C10-C11-C12 -176°; C10-C11-C12-C13 57°; C1 on C2 axial; O5 on C4 equatorial; C7 on C8 equatorial; C11 on C10 equatorial	9.4

N[C@H](NC(=O)c1cncnn1)S[C@H]1CCC[C@H]2CSCO[C@H]2O1

conformer	shape	energy above the lowest (kJ/mol)
1	H24-N1-C2-N3 72°; N1-C2-N3-C4 102°; C2-N3-C4-O5 3°; N3-C4-C6-C7 -179°; N1-C2-S12-C13 -47°; C16 on C17 equatorial; O23 on C22 axial	0.0
2	H24-N1-C2-N3 -165°; N1-C2-N3-C4 153°; C2-N3-C4-O5 -10°; N3-C4-C6-C7 169°; N1-C2-S12-C13 85°; C16 on C17 axial; O23 on C22 equatorial; hydrogen bond N1-H···O23 2.27 Å	0.4
3	H24-N1-C2-N3 51°; N1-C2-N3-C4 -47°; C2-N3-C4-O5 3°; N3-C4-C6-C7 174°; N1-C2-S12-C13 179°; C16 on C17 axial; O23 on C22 equatorial; hydrogen bond N1-H···O5 2.20 Å; hydrogen bond N3-H···O21 1.97 Å	6.2
4	H24-N1-C2-N3 174°; N1-C2-N3-C4 151°; C2-N3-C4-O5 -7°; N3-C4-C6-C7 176°; N1-C2-S12-C13 60°; C16 on C17 equatorial; O23 on C22 axial	10.9
5	H24-N1-C2-N3 -81°; N1-C2-N3-C4 149°; C2-N3-C4-O5 -2°; N3-C4-C6-C7 -179°; N1-C2-S12-C13 -75°; C16 on C17 axial; O23 on C22 equatorial; hydrogen bond N1-H···O23 2.17 Å	14.0

N[C@H](NC(=O)c1cncnn1)S[C@H]1CCC[C@@H]2CSCO[C@@H]2O1

conformer	shape	energy above the lowest (kJ/mol)
1	H24-N1-C2-N3 53°; N1-C2-N3-C4 74°; C2-N3-C4-O5 -7°; N3-C4-C6-C7 177°; N1-C2-S12-C13 169°; C16 on C17 axial; O23 on C22 equatorial; hydrogen bond N3-H···O23 1.97 Å	0.0
2	H24-N1-C2-N3 -168°; N1-C2-N3-C4 141°; C2-N3-C4-O5 2°; N3-C4-C6-C7 -174°; N1-C2-S12-C13 80°; hydrogen bond N1-H···O23 2.28 Å; hydrogen bond N3-H···O21 1.97 Å	4.4
3	H24-N1-C2-N3 52°; N1-C2-N3-C4 -54°; C2-N3-C4-O5 15°; N3-C4-C6-C7 -177°; N1-C2-S12-C13 -179°; C16 on C17 axial; O23 on C22 equatorial; hydrogen bond N1-H···O5 2.20 Å	14.5
4	H24-N1-C2-N3 69°; N1-C2-N3-C4 144°; C2-N3-C4-O5 -3°; N3-C4-C6-C7 177°; N1-C2-S12-C13 86°; hydrogen bond N1-H···O21 2.30 Å	21.2
5	H24-N1-C2-N3 171°; N1-C2-N3-C4 156°; C2-N3-C4-O5 -9°; N3-C4-C6-C7 177°; N1-C2-S12-C13 61°; C16 on C17 axial; O23 on C22 equatorial	29.4

COC[C@H]1CS1

conformer	shape	energy above the lowest (kJ/mol)
1	C1-O2-C3-C4 178°; O2-C3-C4-C5 84°	0.0
2	C1-O2-C3-C4 -72°; O2-C3-C4-C5 94°	2.2
3	C1-O2-C3-C4 178°; O2-C3-C4-C5 -157°	2.7
4	C1-O2-C3-C4 75°; O2-C3-C4-C5 81°	4.0